Calculated conformers of C#CC/C(=C\C=C)C(=O)B(O)O (isolated molecules, atoms numbered as in the SMILES, hydrogens last, from a machine-learned potential, ±0.1 kcal/mol)

| conformer | shape | relative energy (kcal/mol) |
| --- | --- | --- |
| 1 | C2-C3-C4-C5 -72°; C4-C5-C6-C7 -180°; C3-C4-C8-O9 1°; C4-C8-B10-O11 -180°; C8-B10-O11-H20 0°; hydrogen bond O11-H···O9 2.11 Å | 0.00 |
| 2 | C2-C3-C4-C5 -121°; C4-C5-C6-C7 -179°; C3-C4-C8-O9 -159°; C4-C8-B10-O11 12°; C8-B10-O11-H20 177°; hydrogen bond O12-H···O9 2.19 Å | 3.03 |
| 3 | C2-C3-C4-C5 75°; C4-C5-C6-C7 177°; C3-C4-C8-O9 -19°; C4-C8-B10-O11 159°; C8-B10-O11-H20 3° | 3.70 |
| 4 | C2-C3-C4-C5 69°; C4-C5-C6-C7 180°; C3-C4-C8-O9 15°; C4-C8-B10-O11 -157°; C8-B10-O11-H20 -3° | 4.21 |